**Tautomers (calculated, isolated molecules, 298.15 K, machine-learned potential, ±0.018 eV)**

tautomer A: tautomer B | ΔH (A to B) (eV) | ΔG (A to B) (eV)
- CSCC(=O)C=C(O)O: CSCC(=O)CC(=O)O | -0.232 | -0.283
- CSC=C(O)C=C(O)O: CSCC(=O)CC(=O)O | -0.917 | -0.953
- CSCC(O)=CC(=O)O: CSCC(=O)CC(=O)O | 0.047 | 0.000
- CSC=C(O)CC(=O)O: CSCC(=O)CC(=O)O | -0.343 | -0.371